## Calculated electron affinities of radicals (gas phase, 298.15 K, ±0.02 eV)

radical: anion | electron affinity (eV)
[CH2]S(=O)(=O)c1csc(C(N)=O)n1: [CH2-]S(=O)(=O)c1csc(C(N)=O)n1 | 2.705
CS(=O)(=O)c1csc(C([NH])=O)n1: CS(=O)(=O)c1csc(C([NH-])=O)n1 | 3.763